## Isomers of C9H19NSSi, computed (gas phase, 298.15 K, ±0.5 kcal/mol)

| isomer | ΔH relative to the lowest isomer listed (kcal/mol) |
| --- | --- |
| C[Si](C)(C)[C@@]12NCC[C@@H]1CCS2 | 0.0 |
| C=C[C@@H](N/C=C/[Si](C)(C)C)SC | 28.4 |